# Geometry, computed (gas phase, Å, at the energy minimum)

26
C8H17Br
H -1.06 -0.98 -0.27
C -0.27 -0.37 0.19
C -0.84 0.39 1.38
C 1.95 -1.14 -1.84
H 0.46 1.56 -3.40
H 2.11 1.45 -2.79
C 0.82 -0.16 -2.12
C 0.34 0.55 -0.86
H -1.58 1.12 1.02
H -2.74 1.01 3.29
C 1.26 0.87 -3.16
Br -0.71 1.03 4.70
H -2.30 -1.08 1.92
H 1.64 -1.93 -1.16
H 2.30 -1.60 -2.76
H -0.41 1.29 -1.14
H 0.49 -1.07 0.55
H -0.04 0.97 1.86
C -2.08 0.20 3.59
H 1.17 1.10 -0.42
H 2.80 -0.61 -1.38
H -0.02 -0.72 -2.54
H -0.77 -1.27 2.75
C -1.49 -0.53 2.40
H 1.58 0.38 -4.09
H -2.61 -0.47 4.26

Structure: CC(C)CCCCCBr